Reaction energies (computed, gas phase, 298.15 K, machine-learned potential, ±2 kJ/mol)

reaction: type, reaction enthalpy (kJ/mol), Gibbs energy of reaction (kJ/mol)
- OCCC1C2CCCC12 ⇌ C=CC1C2CCCC12 + water (O): reverse of the addition of water to the C=C bond, 38, -10
- C=CC1(Cl)C2CCCC21 + hydrogen chloride (Cl) ⇌ C=CC1C2CCCC12 + chlorine (ClCl): reverse of the chlorination of a saturated carbon, 117, 114
- C=CCCC1CCCC1 ⇌ C=CCC1C2CCCC12 + hydrogen ([H][H]): reverse of the opening of the three-membered ring with hydrogen, 134, 103
- OCCCC1C2CCCC12 ⇌ C=CCC1C2CCCC12 + water (O): reverse of the addition of water to the C=C bond, 22, -23
- CC1C2CCCC12 + propane (CCC) ⇌ CC(C)C1C2CCCC21 + methane (C): reverse of the exchange of groups with methane, -21, -14
- CC(CCl)C1C2CCCC21 + hydrogen chloride (Cl) ⇌ CC(C)C1C2CCCC21 + chlorine (ClCl): reverse of the chlorination of a saturated carbon, 121, 119
- ClCC1C2CCCC12 + hydrogen chloride (Cl) ⇌ CC1C2CCCC12 + chlorine (ClCl): reverse of the chlorination of a saturated carbon, 122, 121
- CC1C2CC(Cl)CC12 + hydrogen chloride (Cl) ⇌ CC1C2CCCC12 + chlorine (ClCl): reverse of the chlorination of a saturated carbon, 129, 127
- ethylcyclohexane (CCC1CCCCC1) ⇌ CCC1C2CCCC12 + hydrogen ([H][H]): reverse of the opening of the three-membered ring with hydrogen, 158, 121
- CCCC1CCCC1 ⇌ CCC1C2CCCC12 + hydrogen ([H][H]): reverse of the opening of the three-membered ring with hydrogen, 133, 104